## Enthalpies of homolysis, calculated (isolated molecules, 298.15 K, from a machine-learned potential, ±0.5 kcal/mol)

### C=Cc1cccnc1CN

{"bond": "C-C", "radicals_formed": "[CH]=C + NCc1[c]cccn1", "enthalpy_of_homolysis_kcal_per_mol": 115.0}
{"bond": "C-H", "radicals_formed": "C=Cc1c[c]cnc1CN + [H]", "enthalpy_of_homolysis_kcal_per_mol": 113.1}
{"bond": "C-H", "radicals_formed": "C=Cc1[c]ccnc1CN + [H]", "enthalpy_of_homolysis_kcal_per_mol": 111.6}
{"bond": "C-H", "radicals_formed": "[CH]=Cc1cccnc1CN + [H]", "enthalpy_of_homolysis_kcal_per_mol": 110.9}
{"bond": "C-H", "radicals_formed": "C=Cc1cc[c]nc1CN + [H]", "enthalpy_of_homolysis_kcal_per_mol": 107.5}
{"bond": "C-H", "radicals_formed": "C=[C]c1cccnc1CN + [H]", "enthalpy_of_homolysis_kcal_per_mol": 101.6}
{"bond": "N-H", "radicals_formed": "C=Cc1cccnc1C[NH] + [H]", "enthalpy_of_homolysis_kcal_per_mol": 100.4}
{"bond": "C-C", "radicals_formed": "C=Cc1[c]nccc1 + [CH2]N", "enthalpy_of_homolysis_kcal_per_mol": 90.0}
{"bond": "C-H", "radicals_formed": "C=Cc1cccnc1[CH]N + [H]", "enthalpy_of_homolysis_kcal_per_mol": 76.0}
{"bond": "C-N", "radicals_formed": "[CH2]c1ncccc1C=C + [NH2]", "enthalpy_of_homolysis_kcal_per_mol": 74.5}

### C=Cc1cccnc1Cl

{"bond": "C-C", "radicals_formed": "[CH]=C + Clc1[c]cccn1", "enthalpy_of_homolysis_kcal_per_mol": 117.1}
{"bond": "C-H", "radicals_formed": "C=Cc1c[c]cnc1Cl + [H]", "enthalpy_of_homolysis_kcal_per_mol": 114.0}
{"bond": "C-H", "radicals_formed": "C=Cc1[c]ccnc1Cl + [H]", "enthalpy_of_homolysis_kcal_per_mol": 112.0}
{"bond": "C-H", "radicals_formed": "[CH]=Cc1cccnc1Cl + [H]", "enthalpy_of_homolysis_kcal_per_mol": 110.9}
{"bond": "C-H", "radicals_formed": "C=Cc1cc[c]nc1Cl + [H]", "enthalpy_of_homolysis_kcal_per_mol": 108.5}
{"bond": "C-H", "radicals_formed": "C=[C]c1cccnc1Cl + [H]", "enthalpy_of_homolysis_kcal_per_mol": 102.9}
{"bond": "C-Cl", "radicals_formed": "C=Cc1[c]nccc1 + [Cl]", "enthalpy_of_homolysis_kcal_per_mol": 91.3}

### C=Cc1cccnc1NC(C)=O

{"bond": "C-H", "radicals_formed": "C=Cc1c[c]cnc1NC(C)=O + [H]", "enthalpy_of_homolysis_kcal_per_mol": 114.2}
{"bond": "C-C", "radicals_formed": "[CH]=C + CC(=O)Nc1[c]cccn1", "enthalpy_of_homolysis_kcal_per_mol": 112.9}
{"bond": "C-H", "radicals_formed": "C=Cc1[c]ccnc1NC(C)=O + [H]", "enthalpy_of_homolysis_kcal_per_mol": 112.3}
{"bond": "C-H", "radicals_formed": "[CH]=Cc1cccnc1NC(C)=O + [H]", "enthalpy_of_homolysis_kcal_per_mol": 111.7}
{"bond": "C-H", "radicals_formed": "C=Cc1cc[c]nc1NC(C)=O + [H]", "enthalpy_of_homolysis_kcal_per_mol": 107.9}
{"bond": "C-N", "radicals_formed": "C=Cc1[c]nccc1 + CC([NH])=O", "enthalpy_of_homolysis_kcal_per_mol": 105.5}
{"bond": "C-H", "radicals_formed": "C=[C]c1cccnc1NC(C)=O + [H]", "enthalpy_of_homolysis_kcal_per_mol": 100.4}
{"bond": "C-H", "radicals_formed": "[CH2]C(=O)Nc1ncccc1C=C + [H]", "enthalpy_of_homolysis_kcal_per_mol": 98.1}
{"bond": "N-H", "radicals_formed": "C=Cc1cccnc1[N]C(C)=O + [H]", "enthalpy_of_homolysis_kcal_per_mol": 96.2}
{"bond": "C-C", "radicals_formed": "C=Cc1cccnc1N[C]=O + [CH3]", "enthalpy_of_homolysis_kcal_per_mol": 87.5}
{"bond": "C-N", "radicals_formed": "C=Cc1cccnc1[NH] + C[C]=O", "enthalpy_of_homolysis_kcal_per_mol": 81.5}

### C=Cc1cccnc1OC(C)=O

{"bond": "C-C", "radicals_formed": "[CH]=C + CC(=O)Oc1[c]cccn1", "enthalpy_of_homolysis_kcal_per_mol": 117.0}
{"bond": "C-H", "radicals_formed": "C=Cc1c[c]cnc1OC(C)=O + [H]", "enthalpy_of_homolysis_kcal_per_mol": 114.1}
{"bond": "C-H", "radicals_formed": "C=Cc1[c]ccnc1OC(C)=O + [H]", "enthalpy_of_homolysis_kcal_per_mol": 112.3}
{"bond": "C-H", "radicals_formed": "[CH]=Cc1cccnc1OC(C)=O + [H]", "enthalpy_of_homolysis_kcal_per_mol": 111.1}
{"bond": "C-H", "radicals_formed": "C=Cc1cc[c]nc1OC(C)=O + [H]", "enthalpy_of_homolysis_kcal_per_mol": 108.6}
{"bond": "C-H", "radicals_formed": "C=[C]c1cccnc1OC(C)=O + [H]", "enthalpy_of_homolysis_kcal_per_mol": 102.6}
{"bond": "C-H", "radicals_formed": "[CH2]C(=O)Oc1ncccc1C=C + [H]", "enthalpy_of_homolysis_kcal_per_mol": 98.7}
{"bond": "C-O", "radicals_formed": "C=Cc1[c]nccc1 + CC([O])=O", "enthalpy_of_homolysis_kcal_per_mol": 97.2}
{"bond": "C-C", "radicals_formed": "C=Cc1cccnc1O[C]=O + [CH3]", "enthalpy_of_homolysis_kcal_per_mol": 92.6}
{"bond": "C-O", "radicals_formed": "C=Cc1cccnc1[O] + C[C]=O", "enthalpy_of_homolysis_kcal_per_mol": 76.9}

### C=Cc1cccnc1OS(C)(=O)=O

{"bond": "C-C", "radicals_formed": "[CH]=C + CS(=O)(=O)Oc1[c]cccn1", "enthalpy_of_homolysis_kcal_per_mol": 118.8}
{"bond": "C-H", "radicals_formed": "C=Cc1c[c]cnc1OS(C)(=O)=O + [H]", "enthalpy_of_homolysis_kcal_per_mol": 114.4}
{"bond": "C-H", "radicals_formed": "C=Cc1[c]ccnc1OS(C)(=O)=O + [H]", "enthalpy_of_homolysis_kcal_per_mol": 112.4}
{"bond": "C-H", "radicals_formed": "[CH]=Cc1cccnc1OS(C)(=O)=O + [H]", "enthalpy_of_homolysis_kcal_per_mol": 110.9}
{"bond": "C-H", "radicals_formed": "C=Cc1cc[c]nc1OS(C)(=O)=O + [H]", "enthalpy_of_homolysis_kcal_per_mol": 109.1}
{"bond": "C-H", "radicals_formed": "[CH2]S(=O)(=O)Oc1ncccc1C=C + [H]", "enthalpy_of_homolysis_kcal_per_mol": 105.0}
{"bond": "C-H", "radicals_formed": "C=[C]c1cccnc1OS(C)(=O)=O + [H]", "enthalpy_of_homolysis_kcal_per_mol": 103.5}
{"bond": "C-O", "radicals_formed": "C=Cc1[c]nccc1 + CS([O])(=O)=O", "enthalpy_of_homolysis_kcal_per_mol": 99.2}
{"bond": "C-S", "radicals_formed": "C=Cc1cccnc1O[S](=O)=O + [CH3]", "enthalpy_of_homolysis_kcal_per_mol": 79.1}
{"bond": "O-S", "radicals_formed": "C=Cc1cccnc1[O] + C[S](=O)=O", "enthalpy_of_homolysis_kcal_per_mol": 61.2}

### C=Cc1ncccc1-c1ccccc1

{"bond": "C-C", "radicals_formed": "C=Cc1[c]cccn1 + [c]1ccccc1", "enthalpy_of_homolysis_kcal_per_mol": 116.3}
{"bond": "C-H", "radicals_formed": "C=Cc1nc[c]cc1-c1ccccc1 + [H]", "enthalpy_of_homolysis_kcal_per_mol": 113.4}
{"bond": "C-H", "radicals_formed": "C=Cc1ncccc1-c1[c]cccc1 + [H]", "enthalpy_of_homolysis_kcal_per_mol": 113.0}
{"bond": "C-H", "radicals_formed": "C=Cc1ncccc1-c1cc[c]cc1 + [H]", "enthalpy_of_homolysis_kcal_per_mol": 113.0}
{"bond": "C-H", "radicals_formed": "C=Cc1ncccc1-c1c[c]ccc1 + [H]", "enthalpy_of_homolysis_kcal_per_mol": 112.7}
{"bond": "C-H", "radicals_formed": "C=Cc1ncc[c]c1-c1ccccc1 + [H]", "enthalpy_of_homolysis_kcal_per_mol": 112.4}
{"bond": "C-H", "radicals_formed": "[CH]=Cc1ncccc1-c1ccccc1 + [H]", "enthalpy_of_homolysis_kcal_per_mol": 112.3}
{"bond": "C-C", "radicals_formed": "[CH]=C + [c]1ncccc1-c1ccccc1", "enthalpy_of_homolysis_kcal_per_mol": 110.2}
{"bond": "C-H", "radicals_formed": "C=Cc1n[c]ccc1-c1ccccc1 + [H]", "enthalpy_of_homolysis_kcal_per_mol": 106.7}
{"bond": "C-H", "radicals_formed": "C=[C]c1ncccc1-c1ccccc1 + [H]", "enthalpy_of_homolysis_kcal_per_mol": 105.1}